# Reaction enthalpies from bond strengths, computed (gas phase, 298.15 K, bond dissociation enthalpies in kJ/mol, ±2 kJ/mol)

O=Cc1ccc(S)o1 + N (ammonia) -> Nc1ccc(C=O)o1 + S (hydrogen sulfide); broken C-S in O=Cc1ccc(S)o1 395, N-H in N (ammonia) 449; formed C-N in Nc1ccc(C=O)o1 474, S-H in S (hydrogen sulfide) 380; ΔH 844 - 854 = -10 kJ/mol